Computed reaction enthalpies from bond strengths (gas phase, 298.15 K, bond dissociation enthalpies in kJ/mol, ±2 kJ/mol):

COC(=O)c1cc(S(C)(=O)=O)on1 + hydrogen chloride, Cl → CS(=O)(=O)c1cc(Cl)no1 + methyl formate, COC=O: ΔH 65.9 kJ/mol
  broken: C-C in COC(=O)c1cc(S(C)(=O)=O)on1 451.6, Cl-H in hydrogen chloride, Cl 431.1
  formed: C-Cl in CS(=O)(=O)c1cc(Cl)no1 400.9, C-H in methyl formate, COC=O 415.9

CCc1cnccc1[N+](=O)[O-] + hydrogen bromide, Br → bromomethane, CBr + Cc1cnccc1[N+](=O)[O-]: ΔH 19.6 kJ/mol
  broken: C-C in CCc1cnccc1[N+](=O)[O-] 327.2, Br-H in hydrogen bromide, Br 364.7
  formed: C-Br in bromomethane, CBr 293.5, C-H in Cc1cnccc1[N+](=O)[O-] 378.8